**Isomers of C22H35NS (computed, isolated molecules, 298.15 K, ±0.3 kcal/mol)**

isomer: relative enthalpy (kcal/mol)
- CN[C@H]1C[C@H](C#C[C@H]2CC[C@H]3CCCC[C@H]3C2)[C@@H]2CCCCS[C@@H]21: 6.6
- CN[C@H]1C[C@H](C#C[C@@H]2CC[C@@H]3CCCC[C@H]3C2)[C@@H]2CCCCS[C@H]21: 2.6
- CN[C@H]1C[C@H](C#C[C@@H]2CC[C@H]3CCCC[C@H]3C2)[C@H]2CCCCS[C@@H]21: 2.1
- CN[C@H]1C[C@H](C#C[C@@H]2CC[C@H]3CCCC[C@@H]3C2)[C@H]2CCCCS[C@@H]21: 0.0